Computed reaction thermochemistry (gas phase, 298.15 K, ±3 kJ/mol)

reaction,type,reaction enthalpy (kJ/mol),ΔG (kJ/mol),log10 K
COC(=O)CC(=O)C=CCS(C)(=O)=O + Cl → COC(=O)CC(=O)CC(Cl)CS(C)(=O)=O,addition of hydrogen chloride to the C=C bond,-45.2,1.4,-0.2
COC(=O)CC(=O)C=CCS(C)(=O)=O + ClCl → CS(=O)(=O)CC=CC(=O)CC(=O)OCCl + Cl,chlorination of a saturated carbon,-103.6,-101.6,17.8